Table of single atoms of N, N22, calculated

Start (Å):
N -2.86 -1.91 -0.05
N -1.54 -1.97 0.03
N -0.14 -1.92 0.03
N 1.25 -1.94 0.05
N 2.62 -1.93 -0.00
N 2.92 -0.88 -0.04
N 2.78 0.54 0.06
N 2.90 1.85 -0.01
N 1.54 1.97 0.07
N 0.13 1.98 0.09
N -1.35 1.93 -0.08
N -2.66 1.96 0.03
N -2.85 0.92 0.04
N -2.91 -0.51 -0.01
N -2.94 -1.86 -1.49
N -2.95 -1.86 -2.92
N -2.90 1.96 -1.44
N -2.82 1.93 -3.03
N 2.94 -1.84 -1.54
N 2.95 -1.97 -2.83
N 2.94 2.03 -1.51
N 2.85 1.87 -2.75

Relaxed: N6 and 8 N2
Energy released: 1648 kcal/mol, ±2%

Heated to 2200 K, 1.5 ps at each temperature: 11 N2